**Computed tautomeric equilibria (gas phase, 298.15 K, machine-learned potential, ±2 kJ/mol)**

tautomer A                         tautomer B                        ΔH (A to B) (kJ/mol)  ΔG (A to B) (kJ/mol)
Nc1cc2cccc(Cl)c2[nH]1              NC1=Nc2c(Cl)cccc2C1               5                     6
Nc1cc2cccc(Cl)c2[nH]1              N=C1Cc2cccc(Cl)c2N1               10                    9
Nc1cc2cccc(F)c2[nH]1               NC1=Nc2c(F)cccc2C1                1                     2
Nc1cc2cccc(F)c2[nH]1               N=C1Cc2cccc(F)c2N1                9                     8
Nc1cc2cccc(N)c2[nH]1               N=C1Cc2cccc(N)c2N1                3                     6
Nc1cc2cccc(N)c2[nH]1               NC1=Nc2c(N)cccc2C1                -16                   -13
Nc1cc2cccc([N+](=O)[O-])c2[nH]1    N=C1C=C2C=CCC(=[N+]([O-])O)C2=N1  145                   147
Nc1cc2cccc([N+](=O)[O-])c2[nH]1    N=C1CC2=CC=CC([N+](=O)[O-])C2=N1  158                   155
Nc1cc2cccc([N+](=O)[O-])c2[nH]1    N=C1C=C2C=CCC([N+](=O)[O-])=C2N1  87                    87
Nc1cc2cccc([N+](=O)[O-])c2[nH]1    NC1=CC2=CC=CC(=[N+]([O-])O)C2=N1  91                    93
Nc1cc2ccccc2[nH]1                  N=C1Cc2ccccc2N1                   5                     4
Nc1cc2ccccc2[nH]1                  NC1=Nc2ccccc2C1                   -5                    -4
Nc1cccc2cc(C(=O)O)[nH]c12          N=C1C=CCC2=CC(C(=O)O)=NC12        166                   166
Nc1cccc2cc(C(=O)O)[nH]c12          N=C1C=CCC2=CC(=C(O)O)N=C12        177                   178
Nc1cccc2cc(C(=O)O)[nH]c12          N=C1C=CCC2C=C(C(=O)O)N=C12        175                   174
Nc1cccc2cc(C(=O)O)[nH]c12          Nc1cccc2c1=NC(=C(O)O)C=2          125                   126
Nc1cccc2cc(C=O)[nH]c12             Nc1cccc2c1N=C(C=O)C2              38                    37
Nc1cccc2cc(C=O)[nH]c12             NC1=C2N=C(C=O)C=C2CC=C1           94                    91
Nc1cccc2cc(C=O)[nH]c12             N=C1C=CCC2=CC(C=O)N=C12           174                   171
Nc1cccc2cc(C=O)[nH]c12             N=C1C=CCC2C=C(C=O)N=C12           179                   178
Nc1cccc2cc(O)[nH]c12               Nc1cccc2c1NC(=O)C2                -55                   -55
Nc1cccc2cc(O)[nH]c12               Nc1cccc2c1N=C(O)C2                -18                   -16
Nc1cccc2cc(S)[nH]c12               Nc1cccc2c1N=C(S)C2                10                    12
Nc1cccc2cc(S)[nH]c12               Nc1cccc2c1NC(=S)C2                -10                   -8
O=C(O)c1cc2cccc(-c3ccccc3)c2[nH]1  OC(O)=C1C=c2cccc(-c3ccccc3)c2=N1  137                   139
O=C(O)c1cc2cccc(-c3ccccc3)c2[nH]1  O=C(O)C1C=c2cccc(-c3ccccc3)c2=N1  139                   139
O=C(O)c1cc2cccc(C(=O)O)c2[nH]1     O=C(O)c1cccc2c1=NC(=C(O)O)C=2     143                   145
O=C(O)c1cc2cccc(C(=O)O)c2[nH]1     O=C(O)C1=CC2=CC=CC(C(=O)O)C2=N1   179                   178
O=C(O)c1cc2cccc(C(=O)O)c2[nH]1     O=C(O)c1cccc2c1=NC(C(=O)O)C=2     155                   155
O=C(O)c1cc2cccc(CO)c2[nH]1         O=C(O)C1C=c2cccc(CO)c2=N1         136                   136
O=C(O)c1cc2cccc(CO)c2[nH]1         OCc1cccc2c1=NC(=C(O)O)C=2         134                   136